Enthalpies of isomers (computed, gas phase, 298.15 K)

**C12H10O2 (±3 kJ/mol)**

isomer,relative enthalpy (kJ/mol)
COC(=O)c1ccc2ccccc2c1,0.0
CC(=O)c1cccc2ccc(O)cc12,24.4

**C14H23F2N3O3 (±4 kJ/mol)**

isomer,relative enthalpy (kJ/mol)
NC(=O)N1CO[C@@H]2N[C@H](OCC3CCCC3)C[C@]2(C(F)F)C1,0.0
O=C(N[C@@H]1OCNC[C@@H]1C(F)F)N1CC[C@@H]2OCCC[C@H]2C1,10.9

**C6H8N2OS (±1.9 kJ/mol)**

isomer,relative enthalpy (kJ/mol)
CSc1nc(C(C)=O)c[nH]1,0.0
N#CN1CC[C@@H](S)CC1=O,35.3
CSc1cc(C(C)=O)n[nH]1,57.4
C=C[C@@H](NC(C)=O)SC#N,69.9
CSc1ccc(CO)nn1,124.3
N/C(Cc1cccs1)=N\O,133.7
C=Cc1cc([S@@](C)=O)n[nH]1,191.9
C#C[C@@](N)(C#N)C[S@](C)=O,306.8

**C14H14FN3O3S (±1.3 kJ/mol)**

isomer,relative enthalpy (kJ/mol)
O=C(N[C@@H]1c2scnc2N[C@H]1O)c1ccc(CCO)cc1F,0.0
O=C(N[C@@H]1c2scnc2N[C@@H]1O)c1ccc(CCO)cc1F,2.0

**C9H15N5O2S (±1.1 kJ/mol)**

isomer,relative enthalpy (kJ/mol)
O=S(=O)(/C=C/n1ncnn1)NC1CCCCC1,0.0
O=S(=O)(/C=C\n1ncnn1)NC1CCCCC1,17.7

**C10H23N2P (±1 kJ/mol)**

isomer,relative enthalpy (kJ/mol)
C[C@@H]1C[C@H](CNP(C)C)CCCN1,0.0
C[C@@H]1C[C@@H](CNP(C)C)CCCN1,5.6

**C12H11NO2 (±1 kJ/mol)**

isomer,relative enthalpy (kJ/mol)
O/N=C(/Cc1ccccc1)c1ccco1,0.0
O/N=C(\Cc1ccccc1)c1ccco1,4.2

**C10H12N4O (±3 kJ/mol)**

isomer,relative enthalpy (kJ/mol)
CC(=O)Nc1nc2ccc(CN)cc2[nH]1,0.0
Cc1ocnc1CCCc1ncncn1,128.8
O=C[C@@H]1CNc2cnc3c(c2C1)NCN3,164.3
c1cc2n[nH]nc2c(OC2CCCC2)n1,205.2
NC(=O)[C@@H]1CCC[C@H]2c3nncnc3[C@@H]12,259.0
C#CN1CC[C@@H]2[C@@H](NCN2C=O)[C@@H]1C#N,361.5